## Reaction thermochemistry, calculated (isolated molecules, 298.15 K, ±0.4 to 1.1 kcal/mol)

reaction: type | ΔH (kcal/mol)
COC(CC1CC1)(OC)C(=O)O + ClCl → COC(OC)(C(=O)O)C(Cl)C1CC1 + Cl: chlorination of a saturated carbon | -29.4
COC(CC1CC1)(OC)C(=O)O → COC(CC1CC1)OC + O=C=O: loss of carbon dioxide | -9.3
COC(CC1CC1)(OC)C(=O)O + CN → CNC(=O)C(CC1CC1)(OC)OC + O: condensation of the acid with methylamine | -10.1
COC(CC1CC1)(OC)C(=O)O + C → CC(=O)O + COC(CC1CC1)OC: exchange of groups with methane | -0.2
C=CC(=C)S + C → C=CC + C=CS: exchange of groups with methane | 8.1
C=CC(=C)S + C=CC=C → C=CC1(S)CC=CCC1: Diels-Alder reaction with 1,3-butadiene | -36.0
C=CC(=C)S + Br → C=C(S)CCBr: addition of hydrogen bromide to the C=C bond | -14.0
C=CC(=C)S + O → C=CC(C)(O)S: addition of water to the C=C bond | -10.0
C#CC1CC(C(F)(F)F)CCCc2ncccc21 + C → C#CC1CC(C)CCCc2ncccc21 + FC(F)F: exchange of groups with methane | 9.6
C#CC1CC(C(F)(F)F)CCCc2ncccc21 + O[N+](=O)[O-] → C#CC1CC(C(F)(F)F)CCCc2nc([N+](=O)[O-])ccc21 + O: nitration of the aromatic ring with nitric acid | -28.9
C#CC1CC(C(F)(F)F)CCCc2ncccc21 + [H][H] → C=CC1CC(C(F)(F)F)CCCc2ncccc21: hydrogenation of the C#C bond to C=C | -39.3
C#CC1CC(C(F)(F)F)CCCc2ncccc21 + ClCl → C#CC1CC(Cl)(C(F)(F)F)CCCc2ncccc21 + Cl: chlorination of a saturated carbon | -25.3
CS(=O)(=O)c1ccc2cc(N)oc2c1 + ClCl → CS(=O)(=O)c1cc2oc(N)cc2cc1Cl + Cl: chlorination of the aromatic ring | -25.2
CS(=O)(=O)c1ccc2cc(N)oc2c1 + ClCl → Nc1cc2ccc(S(=O)(=O)CCl)cc2o1 + Cl: chlorination of a saturated carbon | -23.5
CS(=O)(=O)c1ccc2cc(N)oc2c1 + O[N+](=O)[O-] → CS(=O)(=O)c1ccc2cc(N)oc2c1[N+](=O)[O-] + O: nitration of the aromatic ring with nitric acid | -20.2
CS(=O)(=O)c1ccc2cc(N)oc2c1 + ClCl → CS(=O)(=O)c1ccc2c(Cl)c(N)oc2c1 + Cl: chlorination of the aromatic ring | -26.8
C#Cc1cccnc1ON=O + O[N+](=O)[O-] → C#Cc1c([N+](=O)[O-])ccnc1ON=O + O: nitration of the aromatic ring with nitric acid | -22.9
C#Cc1cccnc1ON=O + O[N+](=O)[O-] → C#Cc1ccc([N+](=O)[O-])nc1ON=O + O: nitration of the aromatic ring with nitric acid | -27.6
C#Cc1cccnc1ON=O + ClCl → C#Cc1ccc(Cl)nc1ON=O + Cl: chlorination of the aromatic ring | -30.1
C#Cc1cccnc1ON=O + ClCl → C#Cc1cc(Cl)cnc1ON=O + Cl: chlorination of the aromatic ring | -27.4
NCc1cccc(OCO)c1 + O[N+](=O)[O-] → NCc1ccc([N+](=O)[O-])c(OCO)c1 + O: nitration of the aromatic ring with nitric acid | -26.7
NCc1cccc(OCO)c1 + O[N+](=O)[O-] → NCc1cc(OCO)cc([N+](=O)[O-])c1 + O: nitration of the aromatic ring with nitric acid | -30.5
NCc1cccc(OCO)c1 + ClCl → NCc1cccc(OC(O)Cl)c1 + Cl: chlorination of a saturated carbon | -32.5
NCc1cccc(OCO)c1 + C → CN + Cc1cccc(OCO)c1: exchange of groups with methane | 4.1
CCCc1ccc(F)cc1 + ClCl → CCC(Cl)c1ccc(F)cc1 + Cl: chlorination of a saturated carbon | -30.3
CCCc1ccc(F)cc1 + O[N+](=O)[O-] → CCCc1ccc(F)c([N+](=O)[O-])c1 + O: nitration of the aromatic ring with nitric acid | -23.8
CCCc1ccc(F)cc1 + O[N+](=O)[O-] → CCCc1ccc(F)cc1[N+](=O)[O-] + O: nitration of the aromatic ring with nitric acid | -27.3
CCCc1ccc(F)cc1 + ClCl → CCCc1ccc(F)cc1Cl + Cl: chlorination of the aromatic ring | -29.4
CC(C)CSCS + ClCl → CC(C)C(Cl)SCS + Cl: chlorination of a saturated carbon | -30.1
CC(C)CSCS + C → CC + CCCSCS: exchange of groups with methane | 4.6
CC(C)CSCS + OO → CC(C)CS(=O)CS + O: oxidation of the sulfur atom with hydrogen peroxide | -53.0
CC(C)CSCS + ClCl → CC(C)(Cl)CSCS + Cl: chlorination of a saturated carbon | -32.7
COC(=O)COC(=O)c1cccc(C(C)(C)C)c1 + C → COC(=O)c1cccc(C(C)(C)C)c1 + COC(C)=O: exchange of groups with methane | 1.6
COC(=O)COC(=O)c1cccc(C(C)(C)C)c1 + ClCl → COC(=O)COC(=O)c1cc(C(C)(C)C)ccc1Cl + Cl: chlorination of the aromatic ring | -24.4
COC(=O)COC(=O)c1cccc(C(C)(C)C)c1 + O → CC(C)(C)c1cccc(C(=O)OCC(=O)O)c1 + CO: hydrolysis of the C(=O)-O bond | 5.2
COC(=O)COC(=O)c1cccc(C(C)(C)C)c1 + O → CC(C)(C)c1cccc(C(=O)O)c1 + COC(=O)CO: hydrolysis of the C(=O)-O bond | 1.2
CSC1CCC(Br)C1 + N → CSC1CCC(N)C1 + Br: exchange of bromine for amino | 5.2
CSC1CCC(Br)C1 → CSC1CC=CC1 + Br: loss of hydrogen bromide | 16.8
CSC1CCC(Br)C1 + ClCl → CSC1CC(Cl)C(Br)C1 + Cl: chlorination of a saturated carbon | -30.2
CSC1CCC(Br)C1 + Cl → CSC1CCC(Cl)C1 + Br: exchange of bromine for chlorine | 1.9